**Vibrations of C#CC[C@@H]1NC(=O)[C@H]1Oc1ccccc1, C12H11NO2, calculated (isolated molecules, harmonic)**

Frequencies (harmonic, cm-1): 35, 47, 50, 82, 102, 130, 180, 227, 252, 305, 334, 384, 390, 418, 462, 508, 523, 553, 619, 626, 654, 662, 703, 726, 740, 772, 834, 841, 877, 913, 925, 954, 981, 999, 1018, 1030, 1047, 1073, 1099, 1106, 1145, 1171, 1187, 1200, 1216, 1252, 1262, 1280, 1324, 1336, 1363, 1367, 1393, 1428, 1474, 1493, 1534, 1641, 1650, 1855, 2178, 3044, 3049, 3082, 3098, 3185, 3192, 3204, 3209, 3214, 3462, 3627
Zero-point energy: 534 kJ/mol
Entropy at 298.15 K (vibrations below 60 cm^-1 counted as 60): 486.9 J/(mol K)
Rotational constants (GHz): 1.550, 0.289, 0.257